Proton affinities, calculated (gas phase, 298.15 K, machine-learned potential, ±2 kJ/mol)

**CC(C)NC(N)=S**

ion formed: atom; proton affinity (kJ/mol)
CC(C)NC(N)=[SH+]: S; 926

**CCNC(=S)NC(=O)O**

CCNC(=[SH+])NC(=O)O: S; 893
CCNC(=S)NC(O)=[OH+]: O; 857

**CCNC(=S)NCF**

CCNC(=[SH+])NCF: S; 909

**CN(C)NC(=S)NCF**

C[NH+](C)NC(=S)NCF: N; 921
CN(C)NC(=[SH+])NCF: S; 915

**CN(C)NC(=S)NN**

C[NH+](C)NC(=S)NN: N; 941
CN(C)NC(=[SH+])NN: S; 938
CN(C)NC(=S)N[NH3+]: N; 897

**CN(C)NC(=S)Nc1ccncc1**

CN(C)NC(=S)Nc1cc[nH+]cc1: N; 983
CN(C)NC(=[SH+])Nc1ccncc1: S; 921
C[NH+](C)NC(=S)Nc1ccncc1: N; 919

**CNC(=S)NC(=O)O**

CNC(=[SH+])NC(=O)O: S; 886
CNC(=S)NC(O)=[OH+]: O; 850

**CNC(=S)NOC(F)(F)F**

CNC(=[SH+])NOC(F)(F)F: S; 869

**COC(=O)NC(=S)NCN**

COC(=O)NC(=S)NC[NH3+]: N; 929
COC(=O)NC(=[SH+])NCN: S; 914
COC(=[OH+])NC(=S)NCN: O; 889

**COCNC(=S)NC(C)(C)C**

COCNC(=[SH+])NC(C)(C)C: S; 943

**COCNC(=S)NCl**

COCNC(=[SH+])NCl: S; 892

**COCNC(N)=S**

COCNC(N)=[SH+]: S; 917